Geometry, computed (isolated molecules, Å, at the energy minimum):

37
C14H13N7O3
N -2.2485 2.7558 -2.6458
H 3.2672 0.2920 2.7756
H 5.4711 -0.6220 2.0808
O -2.7030 0.7698 0.1511
H 2.1859 -2.7646 4.3733
C 3.4654 -0.7749 2.8779
C -1.9734 1.6623 -1.9371
H -0.8959 -0.4288 -4.3675
N -0.3216 -1.7001 0.1354
C -1.4772 0.4966 -2.5270
H 3.7776 -0.9638 3.9048
N -0.0698 -2.8822 2.0554
H -1.4710 1.6103 -5.7102
C -1.5999 1.5938 -4.6385
H 4.2372 -1.0054 0.8754
C 0.4331 -1.9155 1.2825
C -1.6890 -1.8377 -2.1323
H -2.0499 4.0254 1.7230
C -1.2841 0.4652 -3.8992
N -1.1635 -0.6645 -1.7578
C -2.0708 2.7141 -3.9660
C -2.2946 3.0050 1.4546
H -1.0756 -2.3617 0.0195
N -2.1278 -2.8680 -2.4398
H -3.3404 2.7906 1.6570
H 4.7933 -2.2493 1.9990
O 0.2710 0.4647 -0.3960
O -2.0319 2.9095 0.0486
C 1.6900 -2.4994 3.4508
N 1.5477 -1.2196 1.4768
H -2.3192 3.6178 -4.5057
N 0.5880 -3.1815 3.1643
C -2.2751 1.7148 -0.4680
C -0.3277 -0.5516 -0.6117
H -1.6700 2.3003 1.9971
C 4.5614 -1.1897 1.8974
C 2.1910 -1.5079 2.6020
SMILES: CCc1cnnc(NC(=O)N(C#N)c2cccnc2C(=O)OC)n1

33
C10H19N3Si
H -3.9217 -1.8156 1.3401
H -4.7409 -1.5822 -1.0113
H 3.2740 1.2055 -1.2708
H 3.0781 -1.1017 -2.1516
H 0.7378 -0.9411 -2.8952
H 1.4982 0.4815 -3.0494
N 1.1518 -0.1833 -2.3682
H 1.2956 3.4030 -0.7877
Si 1.4708 1.2464 0.4048
C 0.5865 2.6310 -0.4830
N -0.0133 -2.1502 1.8959
H 3.0545 2.5908 1.7571
C -3.6757 -1.5573 -0.7887
H -3.2645 -2.5504 -0.9674
H 3.5690 0.0350 -0.0018
H 1.8780 -1.4845 -0.9240
C -1.9636 -1.0695 0.9702
H -3.1959 -0.8679 -1.4827
C 2.2642 -0.6811 -1.5513
C -1.1541 -0.0189 0.5859
H 1.5166 2.3968 2.6010
H -0.1570 3.1067 0.1592
C 2.7923 0.4347 -0.6582
C -3.4294 -1.1233 0.6559
H -3.8690 -0.1388 0.8227
C 0.2123 -0.0761 0.8770
H 0.0891 2.2567 -1.3772
H -1.8723 -2.9818 1.9694
C 2.2493 1.8866 1.9744
N 0.7534 -1.1276 1.5179
H 2.6650 1.0571 2.5469
C -1.3161 -2.1160 1.6300
H -1.5630 0.8356 0.0598
SMILES: CCc1cnnc([Si](C)(C)CCN)c1

19
C7H10N2
H -0.5690 -3.1501 0.6307
C -0.2065 0.2802 0.5394
H 1.2699 2.5940 -1.3916
C 0.1841 0.8885 -0.6441
H 0.6160 -2.2199 -0.2886
H -0.0891 0.5050 2.6796
H -1.5781 -1.0315 1.4923
N 1.2819 2.6194 0.6426
C -0.1673 0.3504 -1.9986
C -0.0140 -2.2141 0.6002
H 0.1581 -0.6831 -2.1124
C 0.1887 0.9187 1.7175
H -1.2454 0.3729 -2.1579
H -1.6405 -1.0843 -0.2589
C 0.9291 2.0631 -0.5113
H 0.6409 -2.1754 1.4695
C -0.9629 -1.0146 0.5921
H 0.3021 0.9433 -2.7800
N 0.9021 2.0376 1.7796
SMILES: CCc1cnncc1C

39
C13H16N8O2
C 1.5698 -1.0028 1.9590
C 1.5495 1.4881 1.4404
C 1.7145 0.1645 1.0199
H 0.3715 -0.1112 3.5278
H -0.4309 0.4159 -0.3994
H -0.7978 3.1332 -0.8990
C 2.1232 1.1584 -1.0913
O -2.1512 -0.6855 -0.7095
C -1.0354 0.0949 -1.2420
H -0.9856 -1.3461 -2.7951
H 0.3703 -0.2407 -2.8113
H 2.5741 -1.2554 -1.9404
H 2.4734 -1.6131 1.8810
N 1.6247 2.5570 0.6499
N -1.6203 -0.0060 1.5092
H 0.7022 -2.7625 -1.9686
H 2.4928 -2.0867 -0.3956
H 0.7506 -1.6296 1.6000
N -3.4288 -0.7756 2.4800
H 2.1159 -0.0205 3.8165
C -1.5698 1.3022 -1.9165
H 1.2630 -1.5466 4.0154
C -0.2610 -0.8423 -2.1552
H 0.0504 -2.1457 -0.4713
N -2.3142 -0.1726 2.6766
N -2.6846 2.4037 -3.4103
C 1.9780 -0.0073 -0.3346
H 1.3019 1.7137 2.4672
C 1.3157 -0.6411 3.4141
O -2.0403 3.3410 -2.5378
C 1.9949 -1.3438 -1.0194
C -2.3768 -0.5445 0.5838
H 2.3763 1.0982 -2.1433
H -4.2860 -1.4746 0.7337
N -3.4936 -1.0201 1.1504
C -1.3757 2.6154 -1.6459
C 0.5850 -1.8540 -1.3779
N -2.3873 1.2496 -3.0265
N 1.9416 2.3923 -0.6340
SMILES: CCc1cnncc1CCC[C@H](Oc1nnn[nH]1)c1conn1

18
C4H8BN3O2
C 0.2335 -0.3732 0.3111
N 1.6468 0.9621 1.4092
O -0.6899 2.1726 -1.0972
B 0.2850 2.1880 -0.1580
H -1.7567 -0.2660 -0.3991
N 1.8476 -0.2325 1.8463
H -0.1594 -2.8448 -0.8576
O 0.9169 3.3163 0.2226
H -1.8416 -2.5832 -1.3100
C -0.8354 -0.7982 -0.6385
H -0.5639 -0.4814 -1.6459
C -1.0674 -2.3014 -0.5999
N 0.6608 0.9142 0.4642
H 1.5750 3.1228 0.9002
C 0.9981 -1.0847 1.1965
H 0.9960 -2.1379 1.4068
H -1.3852 -2.6242 0.3907
H -0.8601 3.0515 -1.4414
SMILES: CCc1cnnn1B(O)O

19
C6H9N3S
S -1.7637 -0.5415 -0.0897
H 1.6985 -3.0256 0.0673
H 0.6288 -2.0762 -0.9642
H 0.2879 -1.5509 1.4820
H -2.8341 0.8836 -1.6993
H 2.3266 -1.6264 -0.8063
N 1.3980 2.5551 0.1302
C 0.7748 0.2694 0.5016
C 1.6784 1.3069 0.5359
N -0.7461 1.8908 -0.3818
C 1.1235 -1.1235 0.9246
C 1.4642 -2.0176 -0.2689
H 1.9737 -1.0773 1.6058
C -3.1075 0.4628 -0.7379
H -3.9479 -0.2182 -0.8466
C -0.4833 0.6430 0.0103
N 0.1965 2.8249 -0.3211
H -3.3542 1.2607 -0.0464
H 2.6859 1.1599 0.9044
SMILES: CCc1cnnnc1SC